# Calculated reaction enthalpies from bond strengths (isolated molecules, 298.15 K, bond dissociation enthalpies in kcal/mol, ±0.5 kcal/mol)

CC(C)c1nc(O)cs1 + ClCl -> CC(C)c1nc(O)c(Cl)s1 + Cl: ΔH -23.5 kcal/mol
  broken: C-H in CC(C)c1nc(O)cs1 120.5, Cl-Cl in ClCl 57.8
  formed: C-Cl in CC(C)c1nc(O)c(Cl)s1 98.8, H-Cl in Cl 103.0

CC(=O)OCC(C)N(C)C + O -> CC(=O)OCC(CO)N(C)C + [H][H]: ΔH 19.8 kcal/mol
  broken: C-H in CC(=O)OCC(C)N(C)C 101.4, O-H in O 118.6
  formed: C-O in CC(=O)OCC(CO)N(C)C 96.1, H-H in [H][H] 104.1

CC(C)(C)c1cocc1O + N -> CC(C)(C)N + Oc1ccoc1: ΔH 8.8 kcal/mol
  broken: C-C in CC(C)(C)c1cocc1O 107.9, N-H in N 107.2
  formed: C-N in CC(C)(C)N 85.8, C-H in Oc1ccoc1 120.5